Conformers of C1CC[C@H](CNC2C[C@H]3CNC[C@@H]3C2)[C@@H]2CCC[C@@H]2C1, computed (gas phase, atoms numbered as in the SMILES, hydrogens last, ±0.4 kJ/mol)

{"conformer": "1", "shape": "C3-C4-C5-N6 56°; C4-C5-N6-C7 56°; C5-N6-C7-C8 63°", "energy_above_the_lowest_kj_per_mol": 0.00}
{"conformer": "2", "shape": "C3-C4-C5-N6 172°; C4-C5-N6-C7 -178°; C5-N6-C7-C8 172°", "energy_above_the_lowest_kj_per_mol": 2.64}
{"conformer": "3", "shape": "C3-C4-C5-N6 64°; C4-C5-N6-C7 -179°; C5-N6-C7-C8 -68°", "energy_above_the_lowest_kj_per_mol": 3.31}
{"conformer": "4", "shape": "C3-C4-C5-N6 161°; C4-C5-N6-C7 -173°; C5-N6-C7-C8 174°", "energy_above_the_lowest_kj_per_mol": 4.24}